Tautomeric equilibria, computed (gas phase, 298.15 K, ±1 to 3 kJ/mol):

tautomer A                       tautomer B                       ΔH (A to B) (kJ/mol)  ΔG (A to B) (kJ/mol)
OB(O)C=C(O)O                     O=C(O)CB(O)O                     -72.1                 -73.9
OC(O)=CC(O)=C1CCC1               O=C(O)CC(=O)C1CCC1               -115.6                -113.7
O=C(O)CC(O)=C1CCC1               O=C(O)CC(=O)C1CCC1               -41.6                 -40.8
O=C(O)C=C(O)C1CCC1               O=C(O)CC(=O)C1CCC1               12.2                  8.3
O=C(O)C=C(O)CF                   O=C(O)CC(=O)CF                   10.7                  6.1
O=C(O)CC(O)=CF                   O=C(O)CC(=O)CF                   -40.1                 -42.2
OC(O)=CC(O)=CF                   O=C(O)CC(=O)CF                   -108.9                -111.0
O=C(C=C(O)O)CF                   O=C(O)CC(=O)CF                   -16.5                 -21.3
O=C(C=C(O)O)Cc1ccc(C(F)(F)F)cc1  O=C(O)CC(=O)Cc1ccc(C(F)(F)F)cc1  -20.1                 -24.9
OC(O)=CC(O)=Cc1ccc(C(F)(F)F)cc1  O=C(O)CC(=O)Cc1ccc(C(F)(F)F)cc1  -95.7                 -98.3
O=C(O)C=C(O)Cc1ccc(C(F)(F)F)cc1  O=C(O)CC(=O)Cc1ccc(C(F)(F)F)cc1  8.6                   4.1
O=C(O)CC(O)=Cc1ccc(C(F)(F)F)cc1  O=C(O)CC(=O)Cc1ccc(C(F)(F)F)cc1  -20.8                 -23.1
O=C(O)C=C(O)F                    O=C(O)CC(=O)F                    -28.0                 -34.6
O=C(F)C=C(O)O                    O=C(O)CC(=O)F                    -24.5                 -30.7
O=C(C=C(O)O)Oc1ccccc1            O=C(O)CC(=O)Oc1ccccc1            -30.0                 -34.7
O=C(O)C=C(O)Oc1ccccc1            O=C(O)CC(=O)Oc1ccccc1            -32.5                 -37.5
O=C(C=C(O)O)c1cccs1              O=C(O)CC(=O)c1cccs1              -19.4                 -23.0
O=C(O)C=C(O)c1cccs1              O=C(O)CC(=O)c1cccs1              6.8                   3.5
O=C(O)CC=C(O)C(=O)O              O=C(O)CCC(=O)C(=O)O              -18.2                 -17.4
O=C(O)C(=O)CC=C(O)O              O=C(O)CCC(=O)C(=O)O              -102.5                -104.7
O=C(O)C=CC(O)=C(O)O              O=C(O)CCC(=O)C(=O)O              -115.9                -114.6
O=C(O)C(O)=CC=C(O)O              O=C(O)CCC(=O)C(=O)O              -94.7                 -97.3
OC(O)=C[SiH3]                    O=C(O)C[SiH3]                    -87.1                 -88.1
OC(=S)CBr                        O=C(S)CBr                        -16.5                 -17.9
OC(S)=CBr                        O=C(S)CBr                        -59.5                 -60.2
OC(=S)CC(F)F                     O=C(S)CC(F)F                     -16.4                 -18.2
OC(S)=CC(F)F                     O=C(S)CC(F)F                     -73.6                 -73.3
OC(S)=CC1CO1                     O=C(S)CC1CO1                     -54.3                 -55.2
OC(=S)CC1CO1                     O=C(S)CC1CO1                     -18.3                 -18.1